Effects of one substituent, computed (gas phase, 298.15 K, machine-learned potential, ±2 kJ/mol)

Bond dissociation enthalpy:

{"substituent": "chloro", "molecule": "CC(=O)OCOC(=O)C(N)Cl", "product": "CC(=O)O[CH]OC(=O)C(N)Cl + [H]", "bond_dissociation_enthalpy_kj_per_mol": 423.0}
{"substituent": "acetyl", "molecule": "CC(=O)OCOC(=O)C(N)C(C)=O", "product": "CC(=O)O[CH]OC(=O)C(N)C(C)=O + [H]", "bond_dissociation_enthalpy_kj_per_mol": 426.6}
{"substituent": "amino", "molecule": "CC(=O)OCOC(=O)C(N)N", "product": "CC(=O)O[CH]OC(=O)C(N)N + [H]", "bond_dissociation_enthalpy_kj_per_mol": 424.6}
{"substituent": "H", "molecule": "CC(=O)OCOC(=O)CN", "product": "CC(=O)O[CH]OC(=O)CN + [H]", "bond_dissociation_enthalpy_kj_per_mol": 427.3}
{"substituent": "ethyl", "molecule": "CCC(N)C(=O)OCOC(C)=O", "product": "CCC(N)C(=O)O[CH]OC(C)=O + [H]", "bond_dissociation_enthalpy_kj_per_mol": 426.8}

{"substituent": "4-chlorophenyl", "molecule": "Nc1ccc(CSCc2ccc(Cl)cc2)cc1", "product": "Nc1ccc(C[S])cc1 + [CH2]c1ccc(Cl)cc1", "bond_dissociation_enthalpy_kj_per_mol": 268.5}
{"substituent": "4-methoxyphenyl", "molecule": "COc1ccc(CSCc2ccc(N)cc2)cc1", "product": "[CH2]c1ccc(OC)cc1 + Nc1ccc(C[S])cc1", "bond_dissociation_enthalpy_kj_per_mol": 268.0}
{"substituent": "H", "molecule": "CSCc1ccc(N)cc1", "product": "[CH3] + Nc1ccc(C[S])cc1", "bond_dissociation_enthalpy_kj_per_mol": 311.1}
{"substituent": "tert-butyl", "molecule": "CC(C)(C)CSCc1ccc(N)cc1", "product": "[CH2]C(C)(C)C + Nc1ccc(C[S])cc1", "bond_dissociation_enthalpy_kj_per_mol": 314.9}
{"substituent": "trimethylsilyl", "molecule": "C[Si](C)(C)CSCc1ccc(N)cc1", "product": "[CH2][Si](C)(C)C + Nc1ccc(C[S])cc1", "bond_dissociation_enthalpy_kj_per_mol": 308.8}

Proton affinity:

{"substituent": "vinyl", "molecule": "C#CCOC(=N)CC=C", "product": "C#CCOC(=[NH2+])CC=C", "proton_affinity_kj_per_mol": 946.0}
{"substituent": "H", "molecule": "C#CCOC(C)=N", "product": "C#CCOC(C)=[NH2+]", "proton_affinity_kj_per_mol": 935.1}
{"substituent": "4-chlorophenyl", "molecule": "C#CCOC(=N)Cc1ccc(Cl)cc1", "product": "C#CCOC(=[NH2+])Cc1ccc(Cl)cc1", "proton_affinity_kj_per_mol": 959.1}
{"substituent": "methylthio", "molecule": "C#CCOC(=N)CSC", "product": "C#CCOC(=[NH2+])CSC", "proton_affinity_kj_per_mol": 942.5}
{"substituent": "cyanomethyl", "molecule": "C#CCOC(=N)CCC#N", "product": "C#CCOC(=[NH2+])CCC#N", "proton_affinity_kj_per_mol": 924.6}